**Bond dissociation enthalpies, calculated (isolated molecules, 298.15 K, ±0.5 kcal/mol)**

**C1CC2CCC2CCN1**

bond,radicals formed,bond dissociation enthalpy (kcal/mol)
C-H,[CH]1CC2CCC2CCN1 + [H],91.2
C-H,[CH]1CNCCC2CCC12 + [H],97.5
C-H,C1C[C]2CCC2CCN1 + [H],95.8
C-H,[CH]1CC2CCNCCC12 + [H],99.4
N-H,C1CC2CCC2CC[N]1 + [H],94.8

**C1CC2CCC2CCO1**

bond,radicals formed,bond dissociation enthalpy (kcal/mol)
C-H,[CH]1CC2CCC2CCO1 + [H],95.8
C-H,[CH]1COCCC2CCC12 + [H],97.5
C-H,C1C[C]2CCC2CCO1 + [H],96.8
C-H,[CH]1CC2CCOCCC12 + [H],99.5

**C1CC2CCC2CN1**

bond,radicals formed,bond dissociation enthalpy (kcal/mol)
C-H,[CH]1CC2CCC2CN1 + [H],92.0
C-H,[CH]1CNCC2CCC12 + [H],97.1
C-H,C1C[C]2CCC2CN1 + [H],97.6
C-H,[CH]1CC2CNCCC12 + [H],100.5
C-H,[CH]1CC2CCNCC12 + [H],100.5
C-H,C1CC2CC[C]2CN1 + [H],99.1
C-H,[CH]1NCCC2CCC12 + [H],90.3
N-H,C1CC2CCC2C[N]1 + [H],94.2

**C1CC2CCC2CS1**

bond,radicals formed,bond dissociation enthalpy (kcal/mol)
C-H,[CH]1CC2CCC2CS1 + [H],92.4
C-H,[CH]1CSCC2CCC12 + [H],96.9
C-H,C1C[C]2CCC2CS1 + [H],97.4
C-H,[CH]1CC2CSCCC12 + [H],100.6
C-H,[CH]1CC2CCSCC12 + [H],101.4
C-H,C1CC2CC[C]2CS1 + [H],96.6
C-H,[CH]1SCCC2CCC12 + [H],90.9

**C1CC2CCC2NCO1**

bond,radicals formed,bond dissociation enthalpy (kcal/mol)
C-H,[CH]1CC2CCC2NCO1 + [H],95.8
C-H,[CH]1COCNC2CCC12 + [H],98.6
C-H,C1C[C]2CCC2NCO1 + [H],96.7
C-H,[CH]1CC2NCOCCC12 + [H],99.8
C-H,[CH]1CC2CCOCNC12 + [H],99.7
C-H,C1CC2CC[C]2NCO1 + [H],91.8
N-H,C1CC2CCC2[N]CO1 + [H],94.8
C-H,[CH]1NC2CCC2CCO1 + [H],96.1

**C1CC2CCC2O1**

bond,radicals formed,bond dissociation enthalpy (kcal/mol)
C-H,[CH]1CC2CCC2O1 + [H],92.5
C-H,[CH]1COC2CCC12 + [H],96.8
C-H,C1C[C]2CCC2O1 + [H],100.9
C-H,[CH]1CC2OCCC12 + [H],97.4
C-H,[CH]1CC2CCOC12 + [H],97.7
C-H,C1CC2CC[C]2O1 + [H],97.6